# Bonds broken and formed, computed (isolated molecules, 298.15 K, bond dissociation enthalpies in kcal/mol, from a machine-learned potential, ±0.6 kcal/mol)

C[Si](C)(C)Cc1c(N)cccc1O + chloromethane, CCl -> methane, C + C[Si](C)(CCl)Cc1c(N)cccc1O: ΔH -1.8 kcal/mol
  broken: H-C in C[Si](C)(C)Cc1c(N)cccc1O 101.3, C-Cl in chloromethane, CCl 83.6
  formed: H-C in methane, C 104.7, C-Cl in C[Si](C)(CCl)Cc1c(N)cccc1O 82.0